Conformers of C=C(C)C[C@@H](C=O)COC (calculated, gas phase, atoms numbered as in the SMILES, hydrogens last, ±0.1 kcal/mol)

conformer: shape, ΔE (kcal/mol)
1: C1-C2-C4-C5 120°; C2-C4-C5-C6 175°; C4-C5-C6-O7 -5°; C4-C5-C8-O9 174°; C5-C8-O9-C10 180°, 0.00
2: C1-C2-C4-C5 5°; C2-C4-C5-C6 65°; C4-C5-C6-O7 -157°; C4-C5-C8-O9 -61°; C5-C8-O9-C10 -178°, 0.01
3: C1-C2-C4-C5 -10°; C2-C4-C5-C6 165°; C4-C5-C6-O7 -14°; C4-C5-C8-O9 -65°; C5-C8-O9-C10 180°, 0.20
4: C1-C2-C4-C5 -124°; C2-C4-C5-C6 57°; C4-C5-C6-O7 -106°; C4-C5-C8-O9 -179°; C5-C8-O9-C10 179°, 0.39
5: C1-C2-C4-C5 83°; C2-C4-C5-C6 -71°; C4-C5-C6-O7 130°; C4-C5-C8-O9 59°; C5-C8-O9-C10 180°, 0.54